Computed conformers (gas phase, atoms numbered as in the SMILES, hydrogens last, from a machine-learned potential, ±0.1 kcal/mol)

**C[Si](C)(C)[C@H](F)C[C@@H]1CO1**

conformer: shape, ΔE (kcal/mol)
1: C1-Si2-C5-F6 -52°; Si2-C5-C7-C8 -175°; C5-C7-C8-C9 145°, 0.00
2: C1-Si2-C5-F6 77°; Si2-C5-C7-C8 -66°; C5-C7-C8-C9 153°, 0.16
3: C1-Si2-C5-F6 65°; Si2-C5-C7-C8 -177°; C5-C7-C8-C9 -94°, 0.42
4: C1-Si2-C5-F6 -78°; Si2-C5-C7-C8 59°; C5-C7-C8-C9 26°, 1.06

**C[Si](C)(C)[C@H](F)CCF**

1: C1-Si2-C5-F6 -176°; Si2-C5-C7-C8 -177°; C5-C7-C8-F9 65°, 0.00
2: C1-Si2-C5-F6 171°; Si2-C5-C7-C8 57°; C5-C7-C8-F9 -75°, 0.68
3: C1-Si2-C5-F6 -154°; Si2-C5-C7-C8 -71°; C5-C7-C8-F9 71°, 1.74
4: C1-Si2-C5-F6 76°; Si2-C5-C7-C8 -68°; C5-C7-C8-F9 -174°, 2.95
5: C1-Si2-C5-F6 -176°; Si2-C5-C7-C8 -173°; C5-C7-C8-F9 -71°, 3.00

**C[Si](C)(C)[C@H](F)COc1ccccc1**

1: C1-Si2-C5-F6 -75°; Si2-C5-C7-O8 46°; C5-C7-O8-C9 -177°; C7-O8-C9-C10 0°, 0.00
2: C1-Si2-C5-F6 46°; Si2-C5-C7-O8 47°; C5-C7-O8-C9 179°; C7-O8-C9-C10 -177°, 0.01
3: C1-Si2-C5-F6 -40°; Si2-C5-C7-O8 -57°; C5-C7-O8-C9 174°; C7-O8-C9-C10 1°, 0.94
4: C1-Si2-C5-F6 -161°; Si2-C5-C7-O8 -58°; C5-C7-O8-C9 180°; C7-O8-C9-C10 -2°, 0.94
5: C1-Si2-C5-F6 68°; Si2-C5-C7-O8 -169°; C5-C7-O8-C9 -180°; C7-O8-C9-C10 -179°, 1.06